Distorted molecules, computed positions (Å) and forces (eV/Å, ±0.009). Atoms in the order of the SMILES, hydrogens last

## CCc1ccc(CC#N)s1

Energy above the relaxed shape: 4.533 eV

19
positions, forces
C 0.583 -2.850 0.978 3.207 3.157 3.125
C 0.721 -1.388 1.737 -1.722 -3.509 4.949
C 0.093 -0.259 1.053 4.172 -2.199 -3.147
C -1.010 0.413 0.964 -3.445 2.034 4.710
C -1.124 1.529 0.122 0.443 -1.802 -1.389
C -0.146 1.447 -0.828 0.116 -3.758 3.957
C 0.071 2.241 -1.915 -1.019 6.116 -4.908
C -0.141 1.590 -3.269 -1.003 -3.153 -4.941
N -0.273 0.960 -4.331 0.787 3.749 6.167
S 0.816 0.013 -0.433 2.492 1.944 -2.744
H 0.811 -3.645 1.675 1.456 -0.003 0.164
H 1.230 -2.699 0.151 -0.069 -0.848 -1.114
H -0.377 -3.039 0.962 -5.065 -0.483 -1.977
H -0.031 -1.369 2.775 2.292 -0.706 -2.324
H 1.821 -1.531 2.134 -2.031 1.862 -0.918
H -1.540 0.324 1.878 -1.582 0.201 0.597
H -2.049 1.999 -0.042 -0.734 1.197 0.168
H 1.031 2.772 -2.047 -0.036 -0.582 0.542
H -0.677 3.312 -1.750 1.741 -3.217 -0.920

Bond to hydrogen, length, relaxed length, force on H away from its neighbour:
C1–H11 1.082 1.088 0.415
C1–H12 1.061 1.089 0.706
C1–H13 0.979 1.090 5.095
C2–H14 1.282 1.091 -3.237
C2–H15 1.178 1.091 -2.432
C4–H16 1.060 1.080 1.289
C5–H17 1.050 1.080 1.156
C7–H18 1.105 1.090 -0.376
C7–H19 1.317 1.090 -3.721

## C#CC/C=C\C(=O)CC(C)C

Energy above the relaxed shape: 0.310 eV

25
positions, forces
C 0.494 -3.898 4.201 -0.013 -0.056 0.054
C 0.584 -3.020 3.382 0.017 0.063 -0.058
C 0.676 -1.948 2.392 0.018 -0.020 0.004
C -0.561 -1.091 2.367 0.010 0.024 -0.030
C -0.838 -0.135 1.469 -0.005 0.024 0.010
C 0.041 0.232 0.336 0.165 -0.071 -0.115
O 1.150 -0.252 0.195 -0.035 0.002 0.008
C -0.513 1.266 -0.619 -1.050 -0.087 0.083
C 0.195 1.448 -1.920 5.072 0.550 1.472
C 0.195 0.237 -2.795 -0.811 -0.418 -0.502
C -0.163 2.712 -2.624 -0.926 0.318 -0.438
H 0.423 -4.677 4.919 0.001 0.010 -0.007
H 0.862 -2.365 1.402 -0.005 0.007 0.009
H 1.548 -1.325 2.598 -0.014 -0.010 0.001
H -1.283 -1.277 3.152 -0.007 0.003 -0.001
H -1.772 0.406 1.558 -0.004 0.003 -0.005
H -0.576 2.204 -0.053 0.033 -0.008 -0.087
H -1.549 1.001 -0.859 -0.199 -0.053 0.317
H 1.344 1.582 -1.600 -2.114 -0.248 -0.576
H 0.537 -0.662 -2.287 0.001 0.097 0.095
H 0.798 0.369 -3.693 -0.013 0.108 0.087
H -0.841 0.087 -3.109 -0.042 -0.327 -0.237
H -1.214 2.627 -2.906 -0.140 0.325 -0.204
H -0.054 3.601 -2.002 0.029 -0.127 0.066
H 0.413 2.864 -3.536 0.035 -0.110 0.051

Bond to hydrogen, length, relaxed length, force on H away from its neighbour:
C1–H12 1.062 1.062 -0.012
C3–H13 1.090 1.090 -0.012
C3–H14 1.091 1.091 -0.017
C4–H15 1.083 1.083 0.003
C5–H16 1.083 1.083 0.005
C8–H17 1.097 1.097 -0.054
C8–H18 1.096 1.096 0.132
C9–H19 1.200 1.092 -2.205
C10–H20 1.088 1.088 -0.035
C10–H21 1.090 1.090 -0.066
C10–H22 1.093 1.093 0.153
C11–H23 1.091 1.091 0.162
C11–H24 1.090 1.090 -0.063
C11–H25 1.089 1.089 -0.040